# Computed reaction enthalpies from bond strengths (isolated molecules, 298.15 K, bond dissociation enthalpies in kJ/mol, from a machine-learned potential, ±2 kJ/mol)

CSCNC(=O)CCF + chlorine, ClCl -> CSCNC(=O)CCl + FCCl; broken C-C in CSCNC(=O)CCF 372.7, Cl-Cl in chlorine, ClCl 242.0; formed C-Cl in CSCNC(=O)CCl 334.5, C-Cl in FCCl 355.1; ΔH 614.7 - 689.6 = -74.9 kJ/mol